**Chair cut from diamond, C12H18, heated, 1.5 ps at each temperature, computed**

temperature (K): 300, 700, 1100, 1600, 2200
bonds left from before heating: 100%, 100%, 100%, 100%, 100%
pieces: 1, 1, 1, 1, 1
outcome: bends but holds, bends but holds, bends but holds, bends but holds, bends but holds

Relaxed (Å):
C (-2.65, 0.93, 0.88); C (-1.47, 0.35, 1.66); C (-2.01, 1.99, -0.03); C (-0.55, -0.56, 0.82); C (-0.96, 2.63, 0.88); C (0.37, -1.47, 1.66); C (-0.37, 1.47, 1.66); C (0.97, -2.64, 0.88); C (0.55, 0.55, 0.82); C (2.02, -2.00, -0.02); C (1.47, -0.35, 1.66); C (2.65, -0.94, 0.89); H (-3.20, 0.17, 0.34); H (-3.34, 1.42, 1.57); H (-1.77, -0.07, 2.62); H (-1.53, 1.50, -0.88); H (-2.73, 2.70, -0.43); H (-0.98, -0.99, -0.08); H (-1.46, 3.32, 1.56); H (-0.21, 3.19, 0.33); H (-0.05, -1.77, 2.62); H (0.05, 1.77, 2.62); H (0.21, -3.21, 0.34); H (1.46, -3.33, 1.58); H (0.99, 0.99, -0.08); H (2.74, -2.71, -0.42); H (1.53, -1.51, -0.87); H (1.76, 0.07, 2.63); H (3.34, -1.42, 1.58); H (3.20, -0.18, 0.34)